Calculated isomers (isolated molecules, 298.15 K)

**C5H9NS (±0.007 eV)**

| isomer | ΔH relative to the lowest isomer listed (eV) |
| --- | --- |
| C=C[C@H]1C[N@@]1SC | 0.030 |
| C=C[C@H]1C[N@]1SC | 0.000 |

**C8H10N2O2 (±0.02 eV)**

| isomer | ΔH relative to the lowest isomer listed (eV) |
| --- | --- |
| O=[N+]([O-])CNCc1ccccc1 | 3.133 |
| CC(=O)ONCc1ccncc1 | 1.730 |
| CNC(=O)NOc1ccccc1 | 1.543 |
| C=C(C)NC(=O)Nc1ccco1 | 0.883 |
| COc1ccc(NC(N)=O)cc1 | 0.000 |

**C14H26N4S (±0.013 eV)**

| isomer | ΔH relative to the lowest isomer listed (eV) |
| --- | --- |
| Cn1ccc2c1CN[C@H](SCN)[C@@H]2[C@@H](N)C(C)(C)C | 0.191 |
| Cn1ccc2c1CN[C@H](SCN)[C@H]2[C@H](N)C(C)(C)C | 0.055 |
| Cn1ccc2c1CN[C@H](SCN)[C@H]2[C@@H](N)C(C)(C)C | 0.038 |
| Cn1ccc2c1CN[C@H](SCN)[C@@H]2[C@H](N)C(C)(C)C | 0.000 |

**C9H9N5O6S (±0.013 eV)**

| isomer | ΔH relative to the lowest isomer listed (eV) |
| --- | --- |
| O=C(C#Cn1cnnc1[N+](=O)[O-])S(=O)(=O)N[C@@H]1C[C@@H](O)C1 | 0.043 |
| O=C(C#Cn1cnnc1[N+](=O)[O-])S(=O)(=O)N[C@@H]1C[C@H](O)C1 | 0.000 |

**C10H9FO2 (±0.01 eV)**

| isomer | ΔH relative to the lowest isomer listed (eV) |
| --- | --- |
| O=C(/C=C/O)Cc1ccc(F)cc1 | 0.350 |
| O=C(/C=C\O)Cc1ccc(F)cc1 | 0.000 |

**C8H11NO3Si (±0.02 eV)**

| isomer | ΔH relative to the lowest isomer listed (eV) |
| --- | --- |
| O=C(O)[C@H](N[SiH3])Oc1ccccc1 | 0.887 |
| O=C(O)CCO[SiH2]c1ccncc1 | 0.000 |

**C6H13NO2 (±0.008 eV)**

| isomer | ΔH relative to the lowest isomer listed (eV) |
| --- | --- |
| COC/C(O)=C\N(C)C | 0.114 |
| COC/C(O)=C/N(C)C | 0.000 |

**C13H24N4O6 (±0.014 eV)**

| isomer | ΔH relative to the lowest isomer listed (eV) |
| --- | --- |
| NC[C@]1(NO)OC[C@@H](CN(C(=O)O)C2CCNCC2)[C@H]1C(=O)O | 0.096 |
| NC[C@]1(NO)OC[C@@H](CN(C(=O)O)C2CCNCC2)[C@@H]1C(=O)O | 0.062 |
| NC[C@]1(NO)OC[C@H](CN(C(=O)O)C2CCNCC2)[C@H]1C(=O)O | 0.010 |
| NC[C@]1(NO)OC[C@H](CN(C(=O)O)C2CCNCC2)[C@@H]1C(=O)O | 0.000 |